Calculated enthalpies of isomers (gas phase, 298.15 K, ±0.2 kcal/mol)

C9H19N

isomer: enthalpy above the lowest of these (kcal/mol)
CC/C=C/N(C)CC(C)C: 0.0
CC/C=C\N(C)CC(C)C: 3.1

C7H15N

CCC/C=C/N(C)C: 0.0
CCC/C=C\N(C)C: 4.0

C19H33N3O2

C[C@H]1CN[C@@]1(CN[C@@]12CCCC[C@H]1C[C@H]1CCCC[C@@H]1N2)C(=O)O: 0.0
C[C@H]1CN[C@@]1(CN[C@]12CCCC[C@@H]1C[C@@H]1CCCC[C@@H]1N2)C(=O)O: 3.0
C[C@H]1CN[C@]1(CN[C@@]12CCCC[C@@H]1C[C@H]1CCCC[C@@H]1N2)C(=O)O: 4.6
C[C@H]1CN[C@]1(CN[C@]12CCCC[C@@H]1C[C@@H]1CCCC[C@@H]1N2)C(=O)O: 7.8

C6H9NO

NC/C=C/C=C/C=O: 0.0
NC/C=C\C=C\C=O: 1.8
NC/C=C/C=C\C=O: 2.5
NC/C=C\C=C/C=O: 4.8

C10H9F3O

FC(F)(F)[C@H]1O[C@@H]1Cc1ccccc1: 0.0
FC(F)(F)[C@H]1O[C@H]1Cc1ccccc1: 2.6

C10H18F3NO

CCO[C@H]1CC[C@@H](CN)C[C@H]1C(F)(F)F: 0.0
CCO[C@H]1CC[C@H](CN)C[C@@H]1C(F)(F)F: 0.7
CCO[C@H]1CC[C@H](CN)C[C@H]1C(F)(F)F: 1.5
CCO[C@H]1CC[C@@H](CN)C[C@@H]1C(F)(F)F: 1.9